Bonds broken and formed (computed, isolated molecules, 298.15 K, bond dissociation enthalpies in kJ/mol, machine-learned potential, ±2 kJ/mol):

CC(N)c1ccco1 + N -> Nc1ccco1 + CCN; broken C-C in CC(N)c1ccco1 439, N-H in N 449; formed C-N in Nc1ccco1 464, C-H in CCN 384; ΔH 888 - 848 = 40 kJ/mol